Computed deprotonation enthalpies of C#Cc1cnc(N(C)C)cn1 (isolated molecules, 298.15 K, from a machine-learned potential, ±0.5 kcal/mol):

{"ion_formed": "[C-]#Cc1cnc(N(C)C)cn1", "atom": "C", "deprotonation_enthalpy_kcal_per_mol": 369.4}